## Computed isomers of C5H11NOS (gas phase, 298.15 K, ±0.8 kJ/mol)

isomer: ΔH relative to the lowest isomer listed (kJ/mol)
- CCC/N=C/[S@@](C)=O: 0.0
- CCC/N=C\[S@@](C)=O: 8.1